## Electron affinities of radicals (computed, gas phase, 298.15 K, machine-learned potential, ±2 kJ/mol)

radical,anion,electron affinity (kJ/mol)
COC(=O)[CH]C(O)CCN,COC(=O)[CH-]C(O)CCN,184.5
COC(=O)[CH]C(O)CCc1ccccc1,COC(=O)[CH-]C(O)CCc1ccccc1,199.0
COC(=O)[CH]C(O)CCl,COC(=O)[CH-]C(O)CCl,219.2
COC(=O)CC([O])CCc1ccccc1,COC(=O)CC([O-])CCc1ccccc1,239.3
COC(=O)CC([O])CCN,COC(=O)CC([O-])CCN,243.8
COC(=O)CC([O])CCl,COC(=O)CC([O-])CCl,261.9